A molecule relaxed and distorted: computed positions (Å); atoms in the order of the SMILES, hydrogens last

## COC(CCCO)(OC)OC(C)=O

6.202 eV higher:
{"atoms": ["C", "O", "C", "C", "C", "C", "O", "O", "C", "O", "C", "C", "O", "H", "H", "H", "H", "H", "H", "H", "H", "H", "H", "H", "H", "H", "H", "H", "H"],
 "positions": [[2.22, -0.405, -1.227], [1.261, 0.407, -0.192], [0.082, -0.314, -0.154], [-0.84, 0.707, 0.747], [-0.45, 0.934, 2.17], [0.695, 1.874, 2.555], [1.984, 1.439, 2.212], [0.294, -1.458, 0.604], [-0.656, -2.116, 1.063], [-0.508, -0.599, -1.315], [-0.998, 0.233, -2.276], [-1.42, -0.436, -3.439], [-0.808, 1.466, -2.16], [1.877, -0.485, -2.067], [3.183, 0.386, -1.241], [2.551, -1.278, -0.595], [-0.874, 1.754, 0.126], [-1.802, 0.292, 0.809], [-0.135, -0.028, 2.676], [-1.184, 1.317, 2.692], [0.509, 2.762, 1.726], [0.706, 2.165, 3.581], [2.011, 1.172, 1.326], [-0.302, -3.252, 1.308], [-1.366, -2.592, 0.094], [-1.32, -1.784, 1.621], [-2.224, -1.046, -3.113], [-1.8, 0.273, -4.222], [-0.685, -0.997, -3.781]]}

Relaxed:
{"atoms": ["C", "O", "C", "C", "C", "C", "O", "O", "C", "O", "C", "C", "O", "H", "H", "H", "H", "H", "H", "H", "H", "H", "H", "H", "H", "H", "H", "H", "H"],
 "positions": [[2.251, -0.33, -1.053], [1.287, 0.408, -0.3], [0.1, -0.241, -0.045], [-0.818, 0.672, 0.753], [-0.429, 0.895, 2.217], [0.69, 1.9, 2.46], [1.985, 1.381, 2.243], [0.402, -1.437, 0.583], [-0.702, -2.261, 0.928], [-0.533, -0.646, -1.288], [-0.883, 0.271, -2.223], [-1.452, -0.429, -3.423], [-0.752, 1.458, -2.111], [1.873, -0.548, -2.05], [3.117, 0.318, -1.126], [2.514, -1.255, -0.547], [-0.869, 1.62, 0.224], [-1.813, 0.228, 0.705], [-0.16, -0.047, 2.698], [-1.32, 1.271, 2.726], [0.517, 2.792, 1.848], [0.668, 2.209, 3.505], [2.002, 1.061, 1.335], [-0.275, -3.179, 1.316], [-1.313, -2.483, 0.056], [-1.317, -1.8, 1.701], [-2.31, -1.03, -3.126], [-1.748, 0.306, -4.162], [-0.708, -1.104, -3.841]]}